**Computed electron affinities of radicals (gas phase, 298.15 K, from a machine-learned potential, ±0.5 kcal/mol)**

radical                                 anion                                    electron affinity (kcal/mol)
CCc1ccc(C([NH])=O)s1                    CCc1ccc(C([NH-])=O)s1                    70.9
CC(C)C[N]S(=O)(=O)CN(C)C                CC(C)C[N-]S(=O)(=O)CN(C)C                68.9
CC(C)CNS(=O)(=O)[CH]N(C)C               CC(C)CNS(=O)(=O)[CH-]N(C)C               35.7
CSC1([N]B(O)O)OC(C)CCC1NC(=O)Nc1cnccn1  CSC1([N-]B(O)O)OC(C)CCC1NC(=O)Nc1cnccn1  68.7
CSC1(NB([O])O)OC(C)CCC1NC(=O)Nc1cnccn1  CSC1(NB([O-])O)OC(C)CCC1NC(=O)Nc1cnccn1  87.8
CSC1(NB(O)O)OC(C)CCC1[N]C(=O)Nc1cnccn1  CSC1(NB(O)O)OC(C)CCC1[N-]C(=O)Nc1cnccn1  72.3
CSC1(NB(O)O)OC(C)CCC1NC(=O)[N]c1cnccn1  CSC1(NB(O)O)OC(C)CCC1NC(=O)[N-]c1cnccn1  78.1
CSC1C[N]CN1                             CSC1C[N-]CN1                             24.7
[O]C(=O)c1cccc(C(=O)OC[N+](=O)[O-])c1   O=C([O-])c1cccc(C(=O)OC[N+](=O)[O-])c1   92.8
[NH]CC1CCC(=O)C(C2CC2)C1                [NH-]CC1CCC(=O)C(C2CC2)C1                25.7
NCC1C[CH]C(=O)C(C2CC2)C1                NCC1C[CH-]C(=O)C(C2CC2)C1                39.7
NCC1CCC(=O)[C](C2CC2)C1                 NCC1CCC(=O)[C-](C2CC2)C1                 36.3